Relaxed molecules: calculated positions (Å); atoms in no particular order

C1: at (1.174, -0.128, -2.056)
H2: at (0.156, -0.186, -2.441)
H3: at (-2.353, 1.558, 2.009)
H4: at (-0.471, 3.072, 0.449)
O5: at (0.421, 0.216, 1.583)
H6: at (-0.405, -1.902, -0.605)
C7: at (-1.956, 0.318, -0.221)
H8: at (1.777, -0.849, -2.610)
H9: at (3.216, 0.446, -0.376)
H10: at (2.790, -0.659, 0.939)
H11: at (1.569, 0.866, -2.270)
C12: at (1.240, -0.448, -0.563)
B13: at (-2.357, -0.198, 1.220)
C14: at (0.567, 0.674, 0.250)
O15: at (-2.566, 0.657, 2.267)
O16: at (-2.598, -1.525, 1.404)
H17: at (-1.798, -0.515, -0.901)
H18: at (3.230, -1.299, -0.649)
H19: at (-2.869, -1.709, 2.307)
C20: at (2.710, -0.491, -0.134)
O21: at (-1.100, 2.363, 0.599)
H22: at (1.201, -2.574, -0.847)
C23: at (0.632, -1.825, -0.294)
H24: at (1.271, 1.522, 0.233)
H25: at (-0.607, 1.632, -1.270)
H26: at (0.009, 0.922, 2.090)
C27: at (-0.757, 1.251, -0.259)
H28: at (0.681, -2.069, 0.764)
H29: at (-2.805, 0.883, -0.617)

Bonds of each atom but hydrogen, with their lengths:
C1: H2 1.090, H8 1.091, H11 1.091, C12 1.528
O5: C14 1.417, H26 0.962
C7: B13 1.582, H17 1.087, C27 1.520, H29 1.094
C12: C1 1.528, C14 1.540, C20 1.532, C23 1.529
B13: C7 1.582, O15 1.368, O16 1.361
C14: O5 1.417, C12 1.540, H24 1.102, C27 1.531
O15: H3 0.961, B13 1.368
O16: B13 1.361, H19 0.961
C20: H9 1.092, H10 1.089, C12 1.532, H18 1.090
O21: H4 0.960, C27 1.446
C23: H6 1.085, C12 1.529, H22 1.091, H28 1.087
C27: C7 1.520, C14 1.531, O21 1.446, H25 1.091

SMILES: CC(C)(C)[C@H](O)[C@H](O)CB(O)O

Atoms in the order of the SMILES: C23, C12, C1, C20, C14, O5, C27, O21, C7, B13, O16, O15

H1: at (-2.603, 1.228, 1.207)
C2: at (1.159, -0.474, -2.298)
O3: at (-1.773, -1.542, -1.042)
H4: at (3.202, 0.086, -0.820)
P5: at (-1.515, -0.609, 0.090)
H6: at (-3.750, -0.034, 0.703)
O7: at (2.081, -0.014, -2.919)
H8: at (-0.593, -1.287, -2.272)
C9: at (2.378, 0.063, -0.113)
C10: at (-0.061, 0.398, -0.261)
H11: at (2.659, -0.568, 0.732)
C12: at (1.981, 1.450, 0.393)
H13: at (-0.002, 2.177, 1.020)
C14: at (-1.221, -1.467, 1.642)
H15: at (-1.160, -0.777, 2.481)
H16: at (0.547, 0.695, 1.808)
H17: at (-0.297, -2.040, 1.575)
H18: at (0.949, -1.543, -0.487)
C19: at (1.111, -0.501, -0.775)
H20: at (1.999, 2.163, -0.434)
H21: at (-0.368, 1.065, -1.073)
H22: at (-2.046, -2.159, 1.802)
H23: at (2.638, 1.822, 1.175)
C24: at (-2.864, 0.529, 0.414)
H25: at (-3.082, 1.079, -0.500)
O26: at (0.091, -0.982, -2.913)
C27: at (0.543, 1.247, 0.865)

Bonds of each atom but hydrogen, with their lengths:
C2: O7 1.203, C19 1.524, O26 1.333
O3: P5 1.489
P5: O3 1.489, C10 1.803, C14 1.798, C24 1.794
O7: C2 1.203
C9: H4 1.086, H11 1.091, C12 1.529, C19 1.537
C10: P5 1.803, C19 1.564, H21 1.095, C27 1.534
C12: C9 1.529, H20 1.092, H23 1.087, C27 1.527
C14: P5 1.798, H15 1.088, H17 1.089, H22 1.089
C19: C2 1.524, C9 1.537, C10 1.564, H18 1.093
C24: H1 1.089, P5 1.794, H6 1.089, H25 1.089
O26: C2 1.333, H8 0.986
C27: C10 1.534, C12 1.527, H13 1.089, H16 1.093

Double bonds: C2=O7, O3=P5

SMILES: CP(C)(=O)[C@H]1CCC[C@@H]1C(=O)O

Atoms in the order of the SMILES: C14, P5, C24, O3, C10, C27, C12, C9, C19, C2, O7, O26

H1: at (-1.296, 3.173, 1.038)
C2: at (-0.620, 0.498, -1.046)
H3: at (1.666, -3.718, 0.220)
C4: at (0.908, -1.637, 1.055)
H5: at (-1.357, 0.722, -1.805)
H6: at (0.024, -1.192, 1.501)
O7: at (0.321, 1.238, 0.982)
C8: at (-1.469, 2.576, 0.149)
H9: at (1.739, -1.593, 1.751)
O10: at (2.430, -0.802, -0.574)
C11: at (0.173, -0.571, -1.177)
C12: at (-0.510, 1.420, 0.112)
H13: at (-1.339, 3.188, -0.743)
S14: at (0.461, -3.358, 0.675)
H15: at (0.084, -1.207, -2.049)
C16: at (1.278, -0.944, -0.230)
H17: at (-2.495, 2.206, 0.139)

Bonds of each atom but hydrogen, with their lengths:
C2: H5 1.081, C11 1.337, C12 1.484
C4: H6 1.086, H9 1.085, S14 1.818, C16 1.506
O7: C12 1.217
C8: H1 1.085, C12 1.502, H13 1.090, H17 1.091
O10: C16 1.211
C11: C2 1.337, H15 1.083, C16 1.502
C12: C2 1.484, O7 1.217, C8 1.502
S14: H3 1.337, C4 1.818
C16: C4 1.506, O10 1.211, C11 1.502

Double bonds: C2=C11, O7=C12, O10=C16

SMILES: CC(=O)/C=C\C(=O)CS

Atoms in the order of the SMILES: C8, C12, O7, C2, C11, C16, O10, C4, S14

C1: at (0.216, 0.817, 0.528)
H2: at (3.441, 0.374, 1.124)
C3: at (-1.091, 1.905, -1.603)
H4: at (-1.401, -1.791, -2.072)
H5: at (-2.811, -2.515, 0.589)
C6: at (-0.199, 2.704, -0.903)
C7: at (-1.385, -2.244, -1.093)
H8: at (-3.137, -1.060, -0.480)
C9: at (2.890, -0.418, 0.606)
C10: at (-0.698, 0.087, -0.253)
C11: at (-2.436, -1.803, -0.130)
H12: at (0.190, -0.228, 2.403)
H13: at (-1.029, -3.261, -1.038)
H14: at (2.572, -0.045, -0.371)
H15: at (-1.635, 2.300, -2.451)
H16: at (1.164, 2.722, 0.761)
N17: at (-1.339, 0.632, -1.294)
H18: at (-0.440, -1.777, 0.843)
C19: at (0.914, 0.202, 1.713)
C20: at (-1.012, -1.328, 0.047)
H21: at (-0.032, 3.729, -1.197)
C22: at (0.460, 2.139, 0.180)
H23: at (1.465, 0.988, 2.246)
H24: at (3.541, -1.275, 0.467)
O25: at (1.793, -0.855, 1.379)

Bonds of each atom but hydrogen, with their lengths:
C1: C10 1.407, C19 1.507, C22 1.389
C3: C6 1.387, H15 1.082, N17 1.333
C6: C3 1.387, H21 1.079, C22 1.388
C7: H4 1.079, C11 1.492, H13 1.079, C20 1.509
C9: H2 1.095, H14 1.093, H24 1.085, O25 1.411
C10: C1 1.407, N17 1.339, C20 1.480
C11: H5 1.079, C7 1.492, H8 1.080, C20 1.512
N17: C3 1.333, C10 1.339
C19: C1 1.507, H12 1.089, H23 1.098, O25 1.415
C20: C7 1.509, C10 1.480, C11 1.512, H18 1.078
C22: C1 1.389, C6 1.388, H16 1.083
O25: C9 1.411, C19 1.415

Aromatic bonds: C1:C10, C1:C22, C3:C6, C3:N17, C6:C22, C10:N17

SMILES: COCc1cccnc1C1CC1

Atoms in the order of the SMILES: C9, O25, C19, C1, C22, C6, C3, N17, C10, C20, C7, C11

O1: at (-2.333, -1.219, 1.028)
H2: at (-2.686, 0.550, 3.609)
C3: at (0.338, -0.123, 0.724)
H4: at (4.144, 1.273, -3.107)
C5: at (3.235, 0.809, -2.765)
H6: at (3.132, -1.006, -3.926)
H7: at (-1.607, -0.840, -0.551)
H8: at (-2.064, -1.042, 4.010)
H9: at (-3.619, -0.906, 3.162)
C10: at (-0.622, 0.241, 1.853)
S11: at (2.269, 1.581, -1.580)
H12: at (-0.913, 1.291, 1.768)
C13: at (-1.898, -0.553, 1.948)
H14: at (-0.871, 1.921, -1.410)
C15: at (1.461, -0.659, -2.512)
C16: at (2.686, -0.371, -3.176)
O17: at (-1.031, -0.514, -1.262)
C18: at (1.109, 0.311, -1.615)
H19: at (0.851, -1.531, -2.682)
H20: at (1.294, 0.351, 0.944)
H21: at (0.512, -1.199, 0.687)
H22: at (-0.106, 0.151, 2.812)
O23: at (-0.573, 1.643, -0.538)
C24: at (-2.627, -0.481, 3.262)
C25: at (-0.079, 0.322, -0.686)

Bonds of each atom but hydrogen, with their lengths:
O1: C13 1.216
C3: C10 1.526, H20 1.090, H21 1.091, C25 1.536
C5: H4 1.076, S11 1.713, C16 1.365
C10: C3 1.526, H12 1.093, C13 1.506, H22 1.093
S11: C5 1.713, C18 1.720
C13: O1 1.216, C10 1.506, C24 1.504
C15: C16 1.423, C18 1.367, H19 1.078
C16: C5 1.365, H6 1.079, C15 1.423
O17: H7 0.971, C25 1.392
C18: S11 1.720, C15 1.367, C25 1.508
O23: H14 0.963, C25 1.418
C24: H2 1.089, H8 1.091, H9 1.084, C13 1.504
C25: C3 1.536, O17 1.392, C18 1.508, O23 1.418

Double bond: O1=C13
Aromatic bonds: C5:S11, C5:C16, S11:C18, C15:C16, C15:C18

SMILES: CC(=O)CCC(O)(O)c1cccs1

Atoms in the order of the SMILES: C24, C13, O1, C10, C3, C25, O17, O23, C18, C15, C16, C5, S11

C1: at (-0.827, -0.780, 1.066)
N2: at (0.884, 2.286, 0.462)
H3: at (1.963, -0.455, 1.469)
O4: at (2.087, -0.282, -1.695)
H5: at (-0.214, -0.987, 1.933)
C6: at (-1.981, -1.525, 0.850)
O7: at (-0.336, 2.937, 0.256)
C8: at (-1.269, 0.497, -0.928)
C9: at (-2.774, -1.266, -0.262)
H10: at (-2.256, -2.304, 1.545)
H11: at (2.839, 0.971, 0.931)
H12: at (3.725, -1.760, -1.138)
C13: at (2.503, -0.465, -0.583)
C14: at (-2.412, -0.258, -1.152)
H15: at (-3.669, -1.846, -0.435)
C16: at (0.774, 1.010, 0.428)
C17: at (2.054, 0.266, 0.657)
O18: at (3.470, -1.359, -0.297)
H19: at (-3.022, -0.061, -2.021)
C20: at (-0.468, 0.242, 0.186)
H21: at (-0.985, 1.278, -1.617)
H22: at (-0.086, 3.858, 0.348)

Bonds of each atom but hydrogen, with their lengths:
C1: H5 1.082, C6 1.390, C20 1.396
N2: O7 1.398, C16 1.281
O4: C13 1.201
C6: C1 1.390, C9 1.390, H10 1.080
O7: N2 1.398, H22 0.959
C8: C14 1.388, C20 1.396, H21 1.080
C9: C6 1.390, C14 1.393, H15 1.080
C13: O4 1.201, C17 1.508, O18 1.348
C14: C8 1.388, C9 1.393, H19 1.080
C16: N2 1.281, C17 1.498, C20 1.480
C17: H3 1.090, H11 1.090, C13 1.508, C16 1.498
O18: H12 0.966, C13 1.348
C20: C1 1.396, C8 1.396, C16 1.480

Double bonds: N2=C16, O4=C13
Aromatic bonds: C1:C6, C1:C20, C6:C9, C8:C14, C8:C20, C9:C14

SMILES: O=C(O)C/C(=N/O)c1ccccc1

Atoms in the order of the SMILES: O4, C13, O18, C17, C16, N2, O7, C20, C1, C6, C9, C14, C8